Vibrations, calculated (gas phase, harmonic)

CSc1ncccc1[S@@](C)=O, C7H9NOS2:

Frequencies (harmonic, cm-1): 57, 75, 111, 135, 159, 186, 213, 233, 272, 296, 354, 377, 458, 465, 506, 538, 658, 690, 742, 754, 779, 811, 958, 973, 982, 983, 990, 1005, 1052, 1071, 1116, 1148, 1161, 1254, 1274, 1328, 1359, 1418, 1456, 1463, 1465, 1469, 1481, 1593, 1614, 3044, 3064, 3154, 3159, 3163, 3172, 3182, 3193, 3217
Zero-point energy: 4.081 eV
Entropy at 298.15 K (vibrations below 60 cm^-1 counted as 60): 445.9 J/(mol K)
Rotational constants (GHz): 1.147, 0.767, 0.499

CN(C)C[C@@](O)(C#N)N(C)C, C7H15N3O:

Frequencies (harmonic, cm-1): 67, 79, 106, 118, 144, 205, 226, 233, 256, 270, 280, 335, 360, 386, 412, 429, 455, 487, 504, 582, 632, 661, 753, 852, 916, 987, 1022, 1067, 1067, 1076, 1099, 1124, 1128, 1162, 1197, 1200, 1233, 1275, 1301, 1312, 1329, 1397, 1441, 1443, 1449, 1466, 1477, 1491, 1499, 1502, 1508, 1509, 1516, 1520, 1525, 1529, 2275, 2961, 2970, 2979, 2983, 3028, 3087, 3094, 3099, 3104, 3105, 3133, 3140, 3153, 3171, 3590
Zero-point energy: 6.167 eV
Entropy at 298.15 K (vibrations below 60 cm^-1 counted as 60): 458.0 J/(mol K)
Rotational constants (GHz): 1.611, 0.816, 0.701

COc1cc(S(=O)(=O)Nc2ccccc2)n(Cc2cnccn2)c1, C16H16N4O3S:

Frequencies (harmonic, cm-1): 20, 26, 32, 36, 60, 63, 83, 97, 131, 139, 162, 196, 208, 236, 254, 260, 287, 320, 337, 360, 369, 406, 416, 427, 434, 482, 500, 531, 546, 598, 610, 621, 625, 628, 648, 655, 679, 705, 733, 739, 770, 785, 802, 810, 846, 849, 872, 876, 922, 955, 959, 977, 985, 995, 998, 1004, 1020, 1044, 1048, 1078, 1084, 1100, 1107, 1158, 1172, 1185, 1188, 1193, 1196, 1202, 1210, 1228, 1255, 1257, 1273, 1310, 1335, 1350, 1389, 1397, 1403, 1431, 1442, 1459, 1462, 1478, 1488, 1502, 1503, 1514, 1518, 1525, 1532, 1584, 1624, 1629, 1642, 1651, 3020, 3077, 3088, 3146, 3160, 3176, 3178, 3180, 3188, 3197, 3198, 3207, 3223, 3264, 3274, 3393
Zero-point energy: 8.443 eV
Entropy at 298.15 K (vibrations below 60 cm^-1 counted as 60): 627.1 J/(mol K)
Rotational constants (GHz): 0.281, 0.191, 0.172

NC(=O)CC=C=Cc1ccc(F)cc1, C11H10FNO:

Frequencies (harmonic, cm-1): 22, 40, 52, 65, 101, 143, 186, 203, 280, 284, 368, 396, 416, 425, 431, 498, 523, 550, 594, 612, 643, 682, 716, 765, 779, 831, 856, 858, 868, 897, 927, 957, 1002, 1032, 1040, 1096, 1115, 1137, 1181, 1214, 1216, 1266, 1273, 1296, 1327, 1340, 1399, 1429, 1465, 1477, 1554, 1629, 1640, 1655, 1768, 2018, 3046, 3098, 3149, 3151, 3176, 3180, 3214, 3216, 3610, 3750
Zero-point energy: 5.029 eV
Entropy at 298.15 K (vibrations below 60 cm^-1 counted as 60): 485.2 J/(mol K)
Rotational constants (GHz): 1.419, 0.306, 0.258